Geometry (calculated, isolated molecules, Å, at the energy minimum)

**COC(=O)c1ccsc1[C@H](NO)C(N)=O, C8H10N2O4S**

Rotational constants (GHz): 0.759, 0.419, 0.319

25
COC(=O)c1ccsc1[C@H](NO)C(N)=O
C 3.0148 -1.4283 -2.0622
O 1.9213 -0.5017 -2.0721
C 1.2038 -0.4717 -0.9448
O 1.4546 -1.1827 0.0085
C 0.1146 0.5127 -1.0144
C 0.0382 1.5319 -2.0090
C -1.0504 2.3315 -1.8396
S -1.9978 1.8531 -0.4959
C -0.9355 0.5625 -0.1202
C -1.2503 -0.3051 1.0617
N -2.7023 -0.3461 1.1951
O -3.0242 -1.1906 2.3027
C -0.6734 0.3098 2.3518
N 0.6529 0.1265 2.4889
O -1.3706 0.9017 3.1541
H 2.6469 -2.4418 -1.9293
H 3.7046 -1.1889 -1.2578
H 3.4941 -1.3164 -3.0273
H 0.7652 1.6482 -2.7958
H -1.3520 3.1726 -2.4405
H -0.8010 -1.2922 0.9277
H -3.0777 -0.8566 0.4034
H -3.0513 -0.5480 3.0214
H 1.1053 0.5118 3.2970
H 1.1704 -0.3923 1.7964

**COC(=O)c1ccsc1OC(F)(F)F, C7H5F3O3S**

Rotational constants (GHz): 0.723, 0.637, 0.368

19
COC(=O)c1ccsc1OC(F)(F)F
C -0.9030 2.7327 -0.9245
O -0.2948 1.4728 -0.6144
C -1.1426 0.4407 -0.6018
O -2.3227 0.5331 -0.8357
C -0.4883 -0.8438 -0.2718
C -1.2315 -2.0601 -0.2564
C -0.4707 -3.1419 0.0625
S 1.1657 -2.7202 0.3531
C 0.8257 -1.0648 0.0478
O 1.8452 -0.1464 0.0574
C 2.1983 0.3526 1.2706
F 1.1597 0.8135 1.9537
F 3.0475 1.3349 1.0560
F 2.7946 -0.5681 2.0271
H -0.0958 3.4549 -0.8958
H -1.6646 2.9739 -0.1881
H -1.3569 2.6985 -1.9111
H -2.2860 -2.0932 -0.4777
H -0.7798 -4.1692 0.1491

**COC(=O)c1cnc(B(O)O)cc1C, C8H10BNO4**

Rotational constants (GHz): 1.607, 0.352, 0.290

24
COC(=O)c1cnc(B(O)O)cc1C
C 2.8820 -0.5036 -3.1200
O 1.6811 -0.2122 -2.3971
C 1.7675 -0.4317 -1.0748
O 2.7726 -0.8400 -0.5457
C 0.4986 -0.1127 -0.3679
C -0.5959 0.3666 -1.0963
N -1.7682 0.6820 -0.5575
C -1.9026 0.5279 0.7772
B -3.3219 0.9250 1.3326
O -3.5758 0.8205 2.6630
O -4.2641 1.3641 0.4648
C -0.8640 0.0559 1.5703
C 0.3719 -0.2803 1.0195
C 1.4631 -0.7893 1.9130
H 3.7013 0.1079 -2.7520
H 3.1428 -1.5526 -3.0097
H 2.6606 -0.2689 -4.1544
H -0.5048 0.4957 -2.1648
H -4.4710 1.0893 2.8791
H -3.8834 1.3660 -0.4227
H -1.0255 -0.0506 2.6346
H 1.1031 -0.8331 2.9385
H 2.3398 -0.1474 1.8663
H 1.7927 -1.7786 1.6041

**COC(=O)c1cnc(B(O)O)cn1, C6H7BN2O4**

Rotational constants (GHz): 2.700, 0.357, 0.316

20
COC(=O)c1cnc(B(O)O)cn1
C -3.2787 -1.8648 -2.0841
O -2.4343 -1.1928 -1.1411
C -1.1823 -1.0298 -1.5528
O -0.7564 -1.4029 -2.6193
C -0.3239 -0.3273 -0.5463
C 1.0306 -0.1646 -0.8385
N 1.8548 0.4456 0.0078
C 1.3216 0.9042 1.1570
B 2.3332 1.6177 2.1312
O 1.8774 2.1066 3.3114
O 3.6330 1.7258 1.7701
C -0.0376 0.7325 1.4248
N -0.8693 0.1174 0.5844
H -4.2460 -1.9369 -1.6024
H -3.3457 -1.2900 -3.0039
H -2.8817 -2.8513 -2.3075
H 1.4337 -0.5398 -1.7680
H 2.5723 2.5224 3.8260
H 3.7595 1.3234 0.9029
H -0.4600 1.1048 2.3483

**COC(=O)c1cnc(/C(CO)=N/O)s1, C7H8N2O4S**

Rotational constants (GHz): 1.489, 0.305, 0.257

22
COC(=O)c1cnc(/C(CO)=N/O)s1
C -3.1829 0.6595 3.4772
O -2.3341 0.5596 2.3260
C -1.2418 -0.1956 2.5087
O -0.9658 -0.7562 3.5386
C -0.4199 -0.2561 1.2913
C 0.7529 -0.9458 1.1595
N 1.3454 -0.8569 -0.0650
C 0.6279 -0.1031 -0.8675
C 1.0220 0.1546 -2.2549
C 2.2888 -0.4806 -2.7753
O 3.3840 -0.2717 -1.9147
N 0.2083 0.8945 -2.9140
O 0.6040 1.0810 -4.2311
S -0.8107 0.5425 -0.1777
H -2.6421 1.1141 4.3025
H -4.0136 1.2831 3.1699
H -3.5280 -0.3268 3.7741
H 1.2071 -1.5257 1.9467
H 2.5374 -0.0376 -3.7332
H 2.0942 -1.5472 -2.9289
H 3.1403 -0.6580 -1.0645
H -0.0733 1.6724 -4.5674

**COC(=O)c1cnc(C(F)(F)F)c(F)n1, C7H4F4N2O2**

Rotational constants (GHz): 1.610, 0.299, 0.265

19
COC(=O)c1cnc(C(F)(F)F)c(F)n1
C -2.1382 1.5645 3.0188
O -1.2396 1.3095 1.9291
C -1.3198 0.0827 1.4340
O -2.0669 -0.7788 1.8265
C -0.3628 -0.1476 0.3041
C -0.3346 -1.3958 -0.3024
N 0.5022 -1.6596 -1.3107
C 1.2965 -0.6800 -1.7013
C 2.2620 -0.9417 -2.8382
F 2.0288 -0.1050 -3.8526
F 3.5206 -0.7473 -2.4356
F 2.1595 -2.1785 -3.2908
C 1.2451 0.5705 -1.0744
F 2.0493 1.5345 -1.4874
N 0.4393 0.8483 -0.0907
H -1.9512 2.5906 3.3094
H -1.9310 0.8838 3.8397
H -3.1664 1.4336 2.6933
H -0.9929 -2.1837 0.0293